Geometry, calculated (isolated molecules, Å, at the energy minimum):

16
C5H6F3NO
C -1.148 -1.190 -0.503
O -2.231 -1.697 -0.595
H 1.867 1.179 0.667
H -2.209 1.562 -0.317
H 0.895 0.140 1.744
C 0.792 -0.382 -0.352
H 1.495 -0.441 -1.184
F -1.249 1.025 1.334
H 0.411 -2.563 0.110
C 1.513 0.166 0.852
N 0.081 -1.641 -0.121
F -0.442 2.459 -0.103
C -1.198 1.332 0.012
C -0.577 0.219 -0.781
H -0.617 0.479 -1.836
F 2.619 -0.648 1.073

Structure: O=C1N[C@H](CF)[C@@H]1C(F)F

32
C12H11N7O2
C 0.093 -2.284 1.847
N 1.643 -3.662 2.982
C -0.764 0.524 -0.557
H 1.055 -0.426 -0.021
H -1.836 0.548 -0.398
C -0.913 -2.957 2.566
C -0.171 3.318 -2.777
H 1.998 3.186 -2.927
O -1.030 5.095 -1.560
H 1.452 0.530 -2.159
C -0.605 -1.332 1.033
N -0.041 4.402 -1.731
C 1.396 -2.691 2.107
H 2.255 -2.247 1.621
N 1.137 -6.112 5.290
C 1.109 1.511 -1.819
N -2.082 -2.419 2.180
H -1.552 1.713 -3.102
N -0.712 -3.934 3.451
O 1.014 4.515 -1.129
C -0.018 -0.387 0.107
C 1.124 2.544 -2.951
H -0.529 3.830 -3.664
H -1.963 2.710 -1.691
C -1.141 2.272 -2.254
C 0.578 -4.217 3.592
C 0.890 -5.271 4.536
H -3.005 -2.658 2.489
H 1.732 1.821 -0.978
N -1.908 -1.434 1.250
N -0.285 1.461 -1.412
H 1.080 2.048 -3.920

Structure: N#Cc1ncc2c(/C=C/N3CC[C@H]([N+](=O)[O-])C3)n[nH]c2n1

27
C12H11F3O
H 4.129 0.448 0.376
H -1.891 -0.664 -1.992
H -3.357 2.374 2.796
C -1.500 -0.948 -1.011
H 0.433 -1.617 -1.837
H 0.407 0.408 0.454
H -2.065 -1.525 1.580
F 4.696 -1.755 -0.562
C -2.788 2.170 0.735
H -2.991 3.203 0.492
C 3.054 0.456 0.421
H 2.574 1.087 1.152
H -2.158 1.672 -1.255
C 0.814 -0.249 -0.304
C 0.002 -0.967 -1.086
C -2.269 -0.489 1.342
H -2.898 0.001 3.333
C -2.995 1.704 2.029
H -1.848 -1.969 -0.835
C -2.736 0.371 2.330
C 4.026 -1.283 -1.613
F 4.147 -2.152 -2.602
C 2.267 -0.270 -0.377
C -2.321 1.306 -0.250
F 4.615 -0.147 -1.984
O 2.712 -1.135 -1.372
C -2.056 -0.032 0.042

Structure: C=C(/C=C/Cc1ccccc1)OC(F)(F)F

24
C10H8N2O4
O 3.265 -0.373 0.204
C -1.656 -0.486 -0.028
C 4.228 0.618 2.177
O -4.505 -0.716 -2.954
H 5.184 0.335 1.752
C -2.443 -0.145 -1.974
N -1.203 0.409 -1.994
O 1.919 0.501 1.803
H -4.510 -1.038 -2.038
H 1.332 1.076 -0.752
C -0.664 0.206 -0.747
C 3.130 0.178 1.259
N -2.765 -0.691 -0.828
H -0.797 0.860 -2.796
C -1.426 -0.860 1.299
H 0.028 -0.791 2.877
C -0.207 -0.529 1.856
O -3.008 0.387 -4.197
C 0.568 0.554 -0.198
H 4.097 0.158 3.153
H -2.180 -1.389 1.862
C 0.762 0.163 1.111
C -3.330 -0.122 -3.157
H 4.180 1.696 2.310

Structure: CC(=O)Oc1ccc2nc(C(=O)O)[nH]c2c1

28
C11H13F3O
C -0.171 0.106 -1.239
H -1.014 1.601 1.617
C -2.170 0.431 0.239
H 3.722 0.784 -0.218
F -4.282 1.077 -0.594
C 3.136 -2.412 -0.594
C -3.452 1.195 0.452
H 0.687 -0.137 2.102
H -0.410 -0.948 -1.405
C 0.030 -0.244 1.239
H 5.121 -1.538 -0.661
F -4.120 0.756 1.528
C 4.059 -1.423 -0.546
C 2.017 -0.559 -0.240
H 0.345 0.461 -2.132
C -1.455 0.899 -1.026
C 0.762 0.209 -0.028
H -1.217 1.961 -0.926
H -2.110 0.794 -1.890
H -0.203 -1.308 1.144
H -1.770 0.193 2.349
C -1.255 0.547 1.456
C 3.327 -0.212 -0.315
H 1.054 1.256 0.096
F -3.239 2.507 0.633
O 1.884 -1.908 -0.410
H -2.471 -0.613 0.115
H 3.197 -3.473 -0.744

Structure: FC(F)(F)[C@@H]1CC[C@@H](c2ccco2)CC1

20
C8H9NOS
H 2.839 0.473 -1.119
C -0.970 -1.705 -0.996
H 2.192 2.474 1.567
C 0.017 0.240 0.221
C 1.237 0.848 0.573
H -2.089 2.498 1.604
S 2.795 0.089 0.165
H 0.062 3.552 2.249
H -2.112 0.394 0.316
H -1.233 -3.748 -1.498
H -0.567 -2.761 -2.794
O -2.141 -1.393 -0.909
H 0.997 -1.333 -0.608
N 0.066 -0.963 -0.488
C -1.153 2.039 1.320
H 0.479 -3.268 -1.459
C -1.180 0.855 0.595
C -0.529 -2.953 -1.723
C 0.049 2.632 1.683
C 1.242 2.031 1.304

Structure: CC(=O)Nc1ccccc1S